Geometry, computed (gas phase, Å, at the energy minimum):

N#C[C@@]12CCNC[C@H]1CCN2C(F)(F)F, C9H12F3N3

27
N#C[C@@]12CCNC[C@H]1CCN2C(F)(F)F
C -0.747 -1.423 1.298
H 1.376 -0.023 2.763
H 1.788 0.195 -1.341
C -1.188 1.101 0.001
C 0.976 0.482 1.883
C -1.308 -1.886 -0.061
C -0.102 0.152 -0.366
F -0.582 -0.182 -3.150
H -1.497 -0.851 1.844
F -2.498 -0.252 -2.186
H 0.178 1.161 2.214
N -2.028 1.831 0.316
C -1.307 -0.877 -2.274
H 2.498 2.380 -0.434
N -0.627 -1.022 -1.062
C 0.420 -0.530 0.907
N 2.072 1.166 1.198
H 0.887 2.660 0.231
H 2.528 1.809 1.830
F -1.558 -2.081 -2.792
C 1.040 0.921 -1.025
H -1.071 -2.923 -0.279
C 1.632 1.885 0.004
H 0.697 1.476 -1.895
H 1.251 -1.150 0.565
H -2.390 -1.758 -0.108
H -0.441 -2.263 1.917

Rotational constants (GHz): 1.058, 0.490, 0.452

N#C[C@@]12CCOCC[C@@H]1CC2, C9H13NO

24
N#C[C@@]12CCOCC[C@@H]1CC2
H 2.516 1.122 0.842
H 0.218 -1.812 0.935
H -0.888 1.845 -2.392
H 0.118 1.855 -0.056
C -0.746 0.943 -1.799
H -1.663 -1.325 -1.062
C 0.420 1.157 -0.840
H 1.215 -0.627 2.854
O -1.988 0.716 -1.169
N 1.696 -1.840 -2.025
H -1.634 0.557 1.312
C 1.371 -1.070 -1.224
H 0.510 0.900 2.302
H -1.939 -1.147 1.583
H 1.238 1.624 -1.394
H -0.516 0.121 -2.486
C 0.049 -0.734 0.923
H 2.782 -0.631 0.924
C -1.440 -0.441 0.914
C 0.958 -0.119 -0.195
C 2.028 0.152 0.901
H -3.157 -0.690 -0.361
C -2.089 -0.509 -0.464
C 0.942 -0.045 1.978

Rotational constants (GHz): 1.447, 1.112, 0.864

N#C[C@@]12CNC[C@H](NC(=O)N3CC[C@@H]4CCOC[C@H]43)[C@@H]1CCS2, C16H24N4O2S

47
N#C[C@@]12CNC[C@H](NC(=O)N3CC[C@@H]4CCOC[C@H]43)[C@@H]1CCS2
H -3.134 1.488 -2.287
H -3.183 1.292 0.296
C -5.261 0.120 -0.943
H 4.569 -1.534 0.761
C -0.607 0.284 0.519
H -3.409 -1.614 1.158
H 4.525 1.638 -2.185
H 0.719 -0.346 -0.888
C 4.683 0.660 -1.734
H -3.043 -0.235 2.226
H -6.728 -0.297 0.607
C 2.034 -1.145 1.451
C -5.709 -0.570 0.345
C -3.017 0.224 0.104
H 2.140 -1.907 0.673
C 4.313 0.590 0.911
H 1.583 0.930 1.611
C -3.795 -0.204 -1.130
S 5.714 0.858 -0.241
H 5.276 -0.845 2.212
H -5.405 1.199 -0.855
H 1.157 -1.399 2.044
N 3.219 -1.196 2.293
C 1.806 0.225 0.809
C -3.538 -0.534 1.310
O -0.769 0.572 1.693
N 4.326 2.359 2.843
H -1.188 -0.841 -2.222
H -3.185 -0.005 -3.234
H -5.668 -1.658 0.203
H 2.585 0.237 -2.014
C 3.363 0.055 -1.272
H 5.213 0.026 -2.440
N -1.643 -0.007 -0.326
C 4.404 -0.812 1.561
H -3.693 -1.295 -1.200
C -2.972 0.410 -2.250
C -1.538 0.102 -1.792
C 4.336 1.601 1.968
H 2.887 1.798 -0.151
H -0.836 0.888 -2.070
H -5.866 -0.238 -1.778
C 3.035 0.735 0.054
N 0.648 0.235 -0.068
H 3.098 -0.615 3.114
O -4.914 -0.208 1.460
H 3.468 -1.024 -1.146

Rotational constants (GHz): 0.623, 0.102, 0.094

N#C[C@@]12CNC[C@@H]1CCN2, C7H11N3

21
N#C[C@@]12CNC[C@@H]1CCN2
H 0.690 -0.539 2.767
C -1.133 -0.985 -0.878
H 2.306 0.348 1.064
H 0.250 -1.822 -2.382
C 0.586 0.638 -0.246
H -1.588 -0.902 1.785
N 0.725 3.027 -1.323
C 1.247 0.594 1.133
H -1.009 -1.902 -0.301
H -1.594 1.039 -0.207
H -0.251 -0.157 -2.683
C -0.913 -0.087 1.532
N 1.148 -0.369 -1.151
C -0.003 -0.879 -1.903
C -0.910 0.229 0.034
H 1.485 -1.120 -0.557
C 0.682 1.967 -0.863
H -2.125 -0.990 -1.325
H -1.209 0.804 2.101
H 1.138 1.570 1.621
N 0.479 -0.462 1.782

Rotational constants (GHz): 1.798, 1.459, 1.096